Tautomers (calculated, gas phase, 298.15 K, ±1.4 kJ/mol)

{"tautomer_a": "NC1C=C(O)NC1", "tautomer_b": "NC1CNC(=O)C1", "delta_h_a_to_b_kj_per_mol": -105.9, "delta_g_a_to_b_kj_per_mol": -105.6}
{"tautomer_a": "NC1CN=C(O)C1", "tautomer_b": "NC1CNC(=O)C1", "delta_h_a_to_b_kj_per_mol": -47.7, "delta_g_a_to_b_kj_per_mol": -48.3}